Bond strengths, calculated (isolated molecules, 298.15 K, ±0.02 eV)

COCNCS(C)(=O)=O:

bond: radicals formed; bond dissociation enthalpy (eV)
C-O: [CH3] + CS(=O)(=O)CNC[O]; 3.626
C-O: C[O] + [CH2]NCS(C)(=O)=O; 3.573
C-N: [CH2]OC + CS(=O)(=O)C[NH]; 3.712
C-N: COC[NH] + [CH2]S(C)(=O)=O; 3.812
C-S: [CH2]NCOC + C[S](=O)=O; 2.883
C-S: COCNC[S](=O)=O + [CH3]; 2.993
C-H: [CH2]OCNCS(C)(=O)=O + [H]; 4.199
C-H: CO[CH]NCS(C)(=O)=O + [H]; 4.093
N-H: COC[N]CS(C)(=O)=O + [H]; 4.245
C-H: COCN[CH]S(C)(=O)=O + [H]; 3.935
C-H: [CH2]S(=O)(=O)CNCOC + [H]; 4.533

C=Cc1nccc2c[nH]nc12:

C-C: [CH]=C + [c]1nccc2c[nH]nc12; 4.867
C-H: [CH]=Cc1nccc2c[nH]nc12 + [H]; 4.831
C-H: C=[C]c1nccc2c[nH]nc12 + [H]; 4.806
C-H: C=Cc1n[c]cc2c[nH]nc12 + [H]; 4.719
C-H: C=Cc1nc[c]c2c[nH]nc12 + [H]; 4.922
C-H: C=Cc1nccc2[c][nH]nc12 + [H]; 5.227
N-H: C=Cc1nccc2c1=N[N]C=2 + [H]; 4.111

CC(=O)Nc1ccnc(C(C)(C)C)c1:

C-C: [CH3] + CC(C)(C)c1cc(N[C]=O)ccn1; 3.829
C-N: C[C]=O + CC(C)(C)c1cc([NH])ccn1; 3.750
C-N: CC([NH])=O + CC(C)(C)c1c[c]ccn1; 4.777
C-C: CC(=O)Nc1c[c]ncc1 + C[C](C)C; 4.181
C-C: C[C](C)c1cc(NC(C)=O)ccn1 + [CH3]; 3.319
C-H: [CH2]C(=O)Nc1ccnc(C(C)(C)C)c1 + [H]; 4.248
N-H: CC(=O)[N]c1ccnc(C(C)(C)C)c1 + [H]; 4.347
C-H: CC(=O)Nc1[c]cnc(C(C)(C)C)c1 + [H]; 4.936
C-H: CC(=O)Nc1c[c]nc(C(C)(C)C)c1 + [H]; 4.627
C-H: [CH2]C(C)(C)c1cc(NC(C)=O)ccn1 + [H]; 4.428
C-H: CC(=O)Nc1[c]c(C(C)(C)C)ncc1 + [H]; 4.852

NNCOc1ccc(C=C(SCO)C(F)F)s1:

N-N: [NH2] + [NH]COc1ccc(C=C(SCO)C(F)F)s1; 2.927
C-N: [NH]N + [CH2]Oc1ccc(C=C(SCO)C(F)F)s1; 3.092
C-O: [CH2]NN + [O]c1ccc(C=C(SCO)C(F)F)s1; 2.029
C-O: NNC[O] + OCSC(=Cc1cc[c]s1)C(F)F; 4.457
C-C: NNCOc1cc[c]s1 + [CH]=C(SCO)C(F)F; 5.300
C-S: NNCOc1ccc(C=[C]C(F)F)s1 + OC[S]; 3.729
C-S: NNCOc1ccc(C=C([S])C(F)F)s1 + [CH2]O; 2.567
C-O: [CH2]SC(=Cc1ccc(OCNN)s1)C(F)F + [OH]; 3.858
C-C: NNCOc1ccc(C=[C]SCO)s1 + F[CH]F; 4.157
C-F: NNCOc1ccc(C=C([CH]F)SCO)s1 + [F]; 4.433
N-H: [NH]NCOc1ccc(C=C(SCO)C(F)F)s1 + [H]; 3.695
N-H: N[N]COc1ccc(C=C(SCO)C(F)F)s1 + [H]; 3.531
C-H: NN[CH]Oc1ccc(C=C(SCO)C(F)F)s1 + [H]; 4.197
C-H: NNCOc1[c]cc(C=C(SCO)C(F)F)s1 + [H]; 5.009
C-H: NNCOc1c[c]c(C=C(SCO)C(F)F)s1 + [H]; 4.882
C-H: NNCOc1ccc([C]=C(SCO)C(F)F)s1 + [H]; 4.412
C-H: NNCOc1ccc(C=C(S[CH]O)C(F)F)s1 + [H]; 4.007
O-H: NNCOc1ccc(C=C(SC[O])C(F)F)s1 + [H]; 4.671
C-H: NNCOc1ccc(C=C(SCO)[C](F)F)s1 + [H]; 3.829

CC(=O)N1CCC(N)CC1:

C-C: [CH3] + NC1CCN([C]=O)CC1; 3.721
C-N: C[C]=O + NC1CC[N]CC1; 3.975
C-N: CC(=O)N1CC[CH]CC1 + [NH2]; 3.753
C-H: [CH2]C(=O)N1CCC(N)CC1 + [H]; 4.295
C-H: CC(=O)N1[CH]CC(N)CC1 + [H]; 4.039
C-H: CC(=O)N1C[CH]C(N)CC1 + [H]; 4.385
C-H: CC(=O)N1CC[C](N)CC1 + [H]; 3.948
N-H: CC(=O)N1CCC([NH])CC1 + [H]; 4.366

CCC=CF:

C-C: [CH3] + [CH2]C=CF; 3.253
C-C: [CH2]C + [CH]=CF; 4.504
C-F: [CH]=CCC + [F]; 5.396
C-H: [CH2]CC=CF + [H]; 4.413
C-H: C[CH]C=CF + [H]; 3.670
C-H: CC[C]=CF + [H]; 4.837
C-H: CCC=[C]F + [H]; 4.901

COC(C)CCN:

C-O: [CH3] + CC([O])CCN; 3.578
C-O: C[O] + C[CH]CCN; 3.719
C-C: CO[CH]CCN + [CH3]; 3.704
C-C: C[CH]OC + [CH2]CN; 3.698
C-C: [CH2]C(C)OC + [CH2]N; 3.600
C-N: [CH2]CC(C)OC + [NH2]; 3.696
C-H: [CH2]OC(C)CCN + [H]; 4.129
C-H: CO[C](C)CCN + [H]; 4.080
C-H: [CH2]C(CCN)OC + [H]; 4.414
C-H: COC(C)[CH]CN + [H]; 4.320
C-H: COC(C)C[CH]N + [H]; 3.989
N-H: COC(C)CC[NH] + [H]; 4.267

COC(=O)CC(=O)SC:

C-O: [CH3] + CSC(=O)CC([O])=O; 3.858
C-O: C[O] + CSC(=O)C[C]=O; 4.340
C-C: CO[C]=O + [CH2]C(=O)SC; 3.721
C-C: [CH2]C(=O)OC + CS[C]=O; 3.311
C-S: COC(=O)C[C]=O + C[S]; 3.252
C-S: COC(=O)CC(=O)[S] + [CH3]; 3.343
C-H: [CH2]OC(=O)CC(=O)SC + [H]; 4.333
C-H: COC(=O)[CH]C(=O)SC + [H]; 4.126
C-H: [CH2]SC(=O)CC(=O)OC + [H]; 4.162